Enthalpies of isomers of C5H7N3S, computed (isolated molecules, 298.15 K, ±0.4 kcal/mol)

isomer: relative enthalpy (kcal/mol)
C=C(C)NC(=S)NC#N: 18.7
NCc1nccc(S)n1: 0.0
NCc1ncc(S)cn1: 5.1